Bond lengths and angles, computed (gas phase, atoms numbered as in the SMILES, hydrogens last)

**NC(=O)CNC(=O)c1cccc(S)c1**

bond     length (Å)
N1-C2    1.351
C2=O3    1.217
C2-C4    1.528
C4-N5    1.451
N5-C6    1.353
C6=O7    1.227
C6-C8    1.494
C8:C9    1.394
C9:C10   1.390
C10:C11  1.388
C11:C12  1.396
C12-S13  1.762
C12:C14  1.391
C14:C8   1.392

angle        value (degrees)
N1-C2-O3     124.3
N1-C2-C4     114.1
O3-C2-C4     121.6
C2-C4-N5     113.1
C4-N5-C6     121.6
N5-C6-O7     122.0
N5-C6-C8     116.4
O7-C6-C8     121.6
C6-C8-C9     123.1
C6-C8-C14    116.8
C9-C8-C14    120.2
C8-C9-C10    119.5
C9-C10-C11   120.5
C10-C11-C12  120.0

**NC(=O)c1cccc(C(=O)NCC2CC2)c1**

bond     length (Å)
N1-C2    1.364
C2=O3    1.217
C2-C4    1.496
C4:C5    1.393
C5:C6    1.391
C6:C7    1.387
C7:C8    1.395
C8-C9    1.500
C9=O10   1.222
C9-N11   1.355
N11-C12  1.453
C12-C13  1.504
C13-C14  1.501
C14-C15  1.504
C8:C16   1.390
C16:C4   1.393
C15-C13  1.502

angle      value (degrees)
N1-C2-O3   122.0
N1-C2-C4   116.3
O3-C2-C4   121.6
C2-C4-C5   123.4
C2-C4-C16  116.9
C5-C4-C16  119.6
C4-C5-C6   120.0
C5-C6-C7   120.2
C6-C7-C8   120.2
C7-C8-C9   117.2
C7-C8-C16  119.5
C9-C8-C16  123.3
C8-C9-O10  121.0
C8-C9-N11  116.0

**NC(=O)c1cccc(C(=O)NCO)c1**

bond     length (Å)
N1-C2    1.364
C2=O3    1.217
C2-C4    1.497
C4:C5    1.393
C5:C6    1.392
C6:C7    1.387
C7:C8    1.395
C8-C9    1.495
C9=O10   1.224
C9-N11   1.360
N11-C12  1.446
C12-O13  1.402
C8:C14   1.390
C14:C4   1.393

angle      value (degrees)
N1-C2-O3   122.1
N1-C2-C4   116.3
O3-C2-C4   121.5
C2-C4-C5   123.5
C2-C4-C14  116.9
C5-C4-C14  119.6
C4-C5-C6   120.1
C5-C6-C7   120.1
C6-C7-C8   120.1
C7-C8-C9   117.5
C7-C8-C14  119.6
C9-C8-C14  122.8
C8-C9-O10  121.6
C8-C9-N11  117.2

**NCCNC(=O)c1cccc(CO)c1**

bond     length (Å)
N1-C2    1.464
C2-C3    1.516
C3-N4    1.444
N4-C5    1.354
C5=O6    1.223
C5-C7    1.499
C7:C8    1.392
C8:C9    1.393
C9:C10   1.387
C10:C11  1.397
C11-C12  1.505
C12-O13  1.422
C11:C14  1.388
C14:C7   1.396

angle        value (degrees)
N1-C2-C3     109.3
C2-C3-N4     109.0
C3-N4-C5     121.3
N4-C5-O6     122.4
N4-C5-C7     116.2
O6-C5-C7     121.4
C5-C7-C8     123.4
C5-C7-C14    117.2
C8-C7-C14    119.4
C7-C8-C9     120.0
C8-C9-C10    120.2
C9-C10-C11   120.3
C10-C11-C12  119.9
C10-C11-C14  119.2

**NCCNC(=O)c1cccc(S)c1**

bond     length (Å)
N1-C2    1.465
C2-C3    1.516
C3-N4    1.444
N4-C5    1.352
C5=O6    1.223
C5-C7    1.501
C7:C8    1.394
C8:C9    1.390
C9:C10   1.388
C10:C11  1.396
C11-S12  1.763
C11:C13  1.391
C13:C7   1.392

angle        value (degrees)
N1-C2-C3     109.4
C2-C3-N4     109.6
C3-N4-C5     122.3
N4-C5-O6     122.8
N4-C5-C7     116.0
O6-C5-C7     121.2
C5-C7-C8     123.5
C5-C7-C13    116.6
C8-C7-C13    119.9
C7-C8-C9     119.6
C8-C9-C10    120.5
C9-C10-C11   119.9
C10-C11-S12  117.7
C10-C11-C13  119.7

**NCNC(=O)c1cccc(CO)c1**

bond     length (Å)
N1-C2    1.441
C2-N3    1.459
N3-C4    1.357
C4=O5    1.223
C4-C6    1.497
C6:C7    1.396
C7:C8    1.386
C8:C9    1.394
C9:C10   1.390
C10-C11  1.505
C11-O12  1.421
C10:C13  1.395
C13:C6   1.391

angle        value (degrees)
N1-C2-N3     116.3
C2-N3-C4     119.7
N3-C4-O5     121.6
N3-C4-C6     116.9
O5-C4-C6     121.5
C4-C6-C7     117.4
C4-C6-C13    123.0
C7-C6-C13    119.7
C6-C7-C8     120.0
C7-C8-C9     120.1
C8-C9-C10    120.5
C9-C10-C11   121.2
C9-C10-C13   119.1
C11-C10-C13  119.7